# Reaction thermochemistry, computed (isolated molecules, 298.15 K, from a machine-learned potential, ±0.7 kcal/mol)

reaction	reaction enthalpy (kcal/mol)
O=C(CCCO)C(=O)Cc1ccco1 + O -> O=C(CCCO)C(O)(O)Cc1ccco1	-8.8
O=C(CCl)C(=O)CC(F)F + C#N -> N#CC(O)(CCl)C(=O)CC(F)F	-14.4